# Geometry (calculated, gas phase, Å, at the energy minimum)

20
C7H8N2O3
C -0.266 0.732 0.576
N 1.708 0.732 -0.668
H -2.380 -2.597 0.930
H 1.048 1.727 1.977
C -2.311 -2.244 -0.097
H -1.551 -2.839 -0.599
C 2.127 0.482 0.644
N 3.221 0.646 -2.653
H -0.185 0.681 -1.605
H 0.845 0.001 2.309
C 0.921 0.744 1.522
C 0.314 1.165 -0.772
H 0.252 2.246 -0.896
H -1.090 1.370 0.878
H -3.266 -2.354 -0.597
O 3.235 0.153 0.963
C 2.536 0.682 -1.719
O -0.719 -0.627 0.514
O -2.529 0.104 -0.596
C -1.909 -0.804 -0.109
SMILES: CC(=O)O[C@H]1CC(=O)N(C#N)C1